Acidities, calculated (isolated molecules, 298.15 K, ±0.6 kcal/mol)

CCc1cccc(C(=O)OCS(C)(=O)=O)c1:

{"ion_formed": "[CH2-]S(=O)(=O)COC(=O)c1cccc(CC)c1", "atom": "C", "deprotonation_enthalpy_kcal_per_mol": 359.2}
{"ion_formed": "CCc1cccc(C(=O)O[CH-]S(C)(=O)=O)c1", "atom": "C", "deprotonation_enthalpy_kcal_per_mol": 360.6}

CN(C)COC(=O)c1cccc(C(N)=O)c1:

{"ion_formed": "CN(C)COC(=O)c1cccc(C([NH-])=O)c1", "atom": "N", "deprotonation_enthalpy_kcal_per_mol": 349.8}